# Geometry and vibrations, calculated (gas phase, Å, at the energy minimum)

## C#C/C=C/C(=C)Cl, C6H5Cl

Harmonic vibrations (cm^-1): 118, 120, 153, 228, 365, 390, 477, 534, 557, 627, 655, 682, 697, 860, 897, 970, 973, 1034, 1250, 1275, 1321, 1425, 1628, 1670, 2157, 3166, 3179, 3190, 3270, 3463
Zero-point energy: 53.4 kcal/mol
Entropy at 298.15 K (vibrations below 60 cm^-1 counted as 60): 357.5 J/(mol K)
Rotational constants (GHz): 5.379, 1.049, 0.878

12
C#C/C=C/C(=C)Cl
C -0.9503 -1.2022 -3.0698
C -0.8469 -0.5742 -2.0432
C -0.7493 0.1815 -0.8430
C 0.1584 -0.0898 0.1098
C 0.3139 0.6409 1.3544
C 1.2341 0.3353 2.2752
Cl -0.7587 1.9756 1.6362
H -1.0385 -1.7585 -3.9693
H -1.4413 1.0026 -0.7123
H 0.8490 -0.9124 -0.0276
H 1.9016 -0.4954 2.0988
H 1.3280 0.8966 3.1907

## C#C/C=C\C(=C)F, C6H5F

Harmonic vibrations (cm^-1): 62, 129, 245, 248, 392, 407, 476, 637, 644, 649, 725, 764, 788, 832, 862, 958, 980, 985, 1228, 1336, 1401, 1455, 1630, 1695, 2156, 3173, 3184, 3200, 3287, 3463
Zero-point energy: 54.3 kcal/mol
Entropy at 298.15 K (vibrations below 60 cm^-1 counted as 60): 348.0 J/(mol K)
Rotational constants (GHz): 6.234, 1.808, 1.402

12
C#C/C=C\C(=C)F
C 1.7690 -1.6562 1.7874
C 0.7103 -1.1982 1.4302
C -0.5853 -0.7159 1.0988
C -0.9164 0.1030 0.0826
C -0.0355 0.6829 -0.9094
C -0.4186 1.4961 -1.8948
F 1.2600 0.3559 -0.7975
H 2.7159 -2.0418 2.0724
H -1.3844 -1.0543 1.7454
H -1.9563 0.3759 -0.0295
H -1.4580 1.7637 -1.9893
H 0.2993 1.8888 -2.5964

## C#C/C=C/C(=C)S(C)(=O)=O, C7H8O2S

Harmonic vibrations (cm^-1): 60, 104, 116, 140, 193, 198, 216, 277, 329, 365, 384, 420, 464, 525, 567, 592, 632, 656, 666, 712, 796, 872, 969, 976, 977, 984, 989, 1034, 1172, 1265, 1304, 1336, 1352, 1377, 1429, 1458, 1465, 1624, 1667, 2157, 3062, 3154, 3162, 3167, 3179, 3193, 3261, 3461
Zero-point energy: 83.6 kcal/mol
Entropy at 298.15 K (vibrations below 60 cm^-1 counted as 60): 427.4 J/(mol K)
Rotational constants (GHz): 2.356, 0.679, 0.598

18
C#C/C=C/C(=C)S(C)(=O)=O
C -3.4196 -2.1585 -0.9848
C -2.4396 -1.6097 -0.5408
C -1.2749 -0.9932 -0.0058
C -1.0622 0.3319 -0.1119
C 0.0870 1.0800 0.3849
C 0.1256 2.4189 0.4039
S 1.5376 0.2377 0.9772
C 2.2096 -0.4705 -0.4945
O 2.4626 1.2224 1.4516
O 1.1247 -0.8327 1.8376
H -4.2854 -2.6354 -1.3719
H -0.5727 -1.6262 0.5195
H -1.8118 0.9369 -0.6085
H -0.7274 2.9899 0.0631
H 0.9944 2.9420 0.7729
H 2.5016 0.3311 -1.1664
H 3.0790 -1.0409 -0.1749
H 1.4715 -1.1237 -0.9511

## C#C/C=C\C(=C)S(C)(=O)=O, C7H8O2S

Harmonic vibrations (cm^-1): 31, 58, 123, 158, 186, 209, 263, 296, 315, 335, 378, 445, 490, 506, 588, 635, 638, 656, 705, 775, 797, 814, 902, 975, 979, 984, 996, 1011, 1157, 1214, 1237, 1352, 1373, 1420, 1447, 1459, 1462, 1644, 1665, 2154, 3060, 3161, 3167, 3176, 3176, 3194, 3263, 3459
Zero-point energy: 83.6 kcal/mol
Entropy at 298.15 K (vibrations below 60 cm^-1 counted as 60): 427.8 J/(mol K)
Rotational constants (GHz): 2.406, 0.696, 0.651

18
C#C/C=C\C(=C)S(C)(=O)=O
C -0.7738 3.3802 -0.1605
C 0.0683 2.5679 -0.4612
C 1.0796 1.6508 -0.8621
C 1.2392 0.4036 -0.3829
C 0.4126 -0.2286 0.6458
C -0.1072 0.3445 1.7343
S 0.1338 -1.9681 0.4255
C -0.9733 -2.0174 -0.9496
O 1.3768 -2.5520 0.0104
O -0.5595 -2.4739 1.5720
H -1.5165 4.0875 0.1150
H 1.7626 1.9992 -1.6254
H 2.0256 -0.2119 -0.7996
H 0.0735 1.3876 1.9480
H -0.6948 -0.2429 2.4246
H -1.1248 -3.0706 -1.1751
H -1.9087 -1.5446 -0.6651
H -0.5132 -1.5112 -1.7939

## C#CCC(=C)/C=C/C, C8H10

Harmonic vibrations (cm^-1): 69, 124, 127, 188, 199, 216, 327, 333, 415, 480, 480, 611, 643, 654, 701, 830, 845, 920, 942, 965, 991, 994, 1020, 1065, 1127, 1245, 1275, 1312, 1335, 1388, 1418, 1445, 1476, 1489, 1500, 1665, 1709, 2180, 3032, 3033, 3067, 3093, 3121, 3141, 3154, 3159, 3250, 3465
Zero-point energy: 94.7 kcal/mol
Entropy at 298.15 K (vibrations below 60 cm^-1 counted as 60): 388.8 J/(mol K)
Rotational constants (GHz): 5.497, 0.939, 0.810

18
C#CCC(=C)/C=C/C
C -3.0784 1.3147 -2.0815
C -2.0413 0.8658 -1.6636
C -0.7839 0.3220 -1.1613
C -0.6602 0.3007 0.3449
C -1.6286 0.7482 1.1539
C 0.5792 -0.2358 0.9043
C 1.6164 -0.7123 0.2042
C 2.8641 -1.2504 0.8262
H -3.9905 1.7100 -2.4530
H -0.6614 -0.6948 -1.5420
H 0.0430 0.9024 -1.5772
H -2.5518 1.1477 0.7619
H -1.5005 0.7155 2.2269
H 0.6394 -0.2363 1.9880
H 1.5748 -0.7200 -0.8792
H 2.8135 -1.1990 1.9122
H 3.7387 -0.6887 0.4961
H 3.0273 -2.2899 0.5392